Effects of one substituent, calculated (isolated molecules, 298.15 K, machine-learned potential, ±0.5 kcal/mol)

**Bond dissociation enthalpy**

| substituent | molecule | product | bond dissociation enthalpy (kcal/mol) |
| --- | --- | --- | --- |
| methoxymethyl | C=C(C)C(CO)CCOC | C=C(C)[C](CO)CCOC + [H] | 84.0 |
| hydroxymethyl | C=C(C)C(CO)CCO | C=C(C)[C](CO)CCO + [H] | 84.9 |
| trimethylsilyl | C=C(C)C(CO)C[Si](C)(C)C | C=C(C)[C](CO)C[Si](C)(C)C + [H] | 85.1 |
| H | C=C(C)C(C)CO | C=C(C)[C](C)CO + [H] | 87.3 |
| ethyl | C=C(C)C(CO)CCC | C=C(C)[C](CO)CCC + [H] | 87.3 |
| cyanomethyl | C=C(C)C(CO)CCC#N | C=C(C)[C](CO)CCC#N + [H] | 87.9 |

**Deprotonation enthalpy**

| substituent | molecule | product | deprotonation enthalpy (kcal/mol) |
| --- | --- | --- | --- |
| methylsulfonyl | C[Si](C)(C)C(=O)CC(=O)S(C)(=O)=O | C[Si](C)(C)C(=O)[CH-]C(=O)S(C)(=O)=O | 317.8 |
| bromo | C[Si](C)(C)C(=O)CC(=O)Br | C[Si](C)(C)C(=O)[CH-]C(=O)Br | 320.3 |
| methylsulfinyl | CS(=O)C(=O)CC(=O)[Si](C)(C)C | CS(=O)C(=O)[CH-]C(=O)[Si](C)(C)C | 324.8 |
| hydroxy | C[Si](C)(C)C(=O)CC(=O)O | C[Si](C)(C)C(=O)[CH-]C(=O)O | 326.3 |
| fluoro | C[Si](C)(C)C(=O)CC(=O)F | C[Si](C)(C)C(=O)[CH-]C(=O)F | 327.7 |
| allyl | C=CCC(=O)CC(=O)[Si](C)(C)C | C=CCC(=O)[CH-]C(=O)[Si](C)(C)C | 333.7 |
| H | C[Si](C)(C)C(=O)CC=O | C[Si](C)(C)C(=O)[CH-]C=O | 334.1 |
| methoxymethyl | COCC(=O)CC(=O)[Si](C)(C)C | COCC(=O)[CH-]C(=O)[Si](C)(C)C | 334.7 |